Proton affinities (computed, isolated molecules, 298.15 K, machine-learned potential, ±0.02 eV)

C=CS(=O)(=O)CC[SiH3]

ion formed	atom	proton affinity (eV)
C=CS(=O)(=[OH+])CC[SiH3]	O	8.516

C=CS(=O)(=O)CC[Si](C)(C)C

ion formed	atom	proton affinity (eV)
C=CS(=O)(=[OH+])CC[Si](C)(C)C	O	8.696